Vibrations of CSC/C(=N\O)S(C)(=O)=O, C4H9NO3S2, calculated (isolated molecules, harmonic)

Frequencies (harmonic, cm-1): 27, 44, 90, 137, 172, 178, 185, 210, 243, 312, 318, 326, 370, 380, 446, 510, 553, 584, 722, 744, 767, 810, 875, 963, 978, 987, 996, 1021, 1108, 1182, 1250, 1273, 1355, 1362, 1374, 1400, 1452, 1457, 1459, 1475, 1497, 1687, 3052, 3071, 3076, 3138, 3142, 3166, 3175, 3198, 3831
Zero-point energy: 88.8 kcal/mol
Entropy at 298.15 K (vibrations below 60 cm^-1 counted as 60): 455.8 J/(mol K)
Rotational constants (GHz): 1.368, 0.784, 0.587